Calculated positions (bohr), relaxed molecules. Atoms in no particular order

atom x y z
C1 2.550 0.028 0.982
H2 4.802 0.587 5.224
C3 -3.546 -0.506 -5.582
H4 -0.688 0.681 3.236
O5 -2.275 1.923 -1.010
H6 -3.877 -1.270 -7.444
H7 -4.821 0.941 -4.908
H8 -1.843 3.079 -2.345
C9 2.777 0.583 5.551
H10 4.588 -0.148 0.914
H11 -1.792 -1.689 -0.107
H12 -0.401 -2.821 -4.814
Cl13 2.139 -2.102 7.557
H14 2.262 2.222 6.672
C15 -1.115 -0.375 -1.549
C16 -1.653 -1.345 -4.158
C17 1.335 0.436 3.153
O18 1.557 -0.226 -1.372

Bonds of each atom but hydrogen, with their lengths:
C1: H10 2.047, C17 2.521, O18 2.567
C3: H6 2.040, H7 2.043, C16 2.513
O5: H8 1.818, C15 2.630
C9: H2 2.051, Cl13 3.412, H14 2.051, C17 2.802
Cl13: C9 3.412
C15: O5 2.630, H11 2.065, C16 2.835, O18 2.682
C16: C3 2.513, H12 2.044, C15 2.835
C17: C1 2.521, H4 2.039, C9 2.802
O18: C1 2.567, C15 2.682

Double bonds: C1=C17, C3=C16

SMILES: C=C[C@H](O)O/C=C/CCl

Atoms in the order of the SMILES: C3, C16, C15, O5, O18, C1, C17, C9, Cl13


atom x y z
H1 -8.127 3.607 -3.859
S2 -11.170 0.513 -2.502
H3 -2.082 -2.542 5.696
C4 1.545 -1.765 4.390
H5 5.817 0.731 5.335
C6 -2.448 -0.904 2.001
H7 8.886 0.649 -4.630
C8 -4.982 -1.167 1.867
C9 3.427 -0.951 2.522
H10 4.873 -1.171 -3.732
H11 9.081 2.104 2.330
H12 -5.544 0.756 -1.699
C13 7.432 1.106 1.645
H14 1.619 -2.567 -0.732
C15 5.071 -0.714 -1.749
H16 2.306 -2.358 6.196
H17 9.218 3.500 -2.941
H18 -9.979 -1.483 1.306
H19 11.075 0.870 -2.124
C20 3.214 -1.483 -0.056
C21 -9.041 -0.505 -0.229
C22 7.201 0.600 -0.935
H23 -7.787 0.703 -5.536
C24 9.203 1.447 -2.761
H25 -5.957 -2.151 3.382
C26 -0.990 -1.815 4.122
H27 -10.343 2.760 -6.226
C28 5.593 0.330 3.340
C29 -9.128 2.039 -4.735
C30 -6.513 -0.216 -0.180
H31 -1.471 0.084 0.495

Bonds of each atom but hydrogen, with their lengths:
S2: C21 3.277, C29 3.389
C4: C9 2.774, H16 2.048, C26 2.550
C6: C8 2.551, C26 2.730, H31 2.049
C8: C6 2.551, H25 2.053, C30 2.727
C9: C4 2.774, C20 2.641, C28 2.646
C13: H11 2.046, C22 2.639, C28 2.619
C15: H10 2.045, C20 2.628, C22 2.632
C20: C9 2.641, H14 2.044, C15 2.628
C21: S2 3.277, H18 2.048, C30 2.545
C22: C13 2.639, C15 2.632, C24 2.839
C24: H7 2.057, H17 2.061, H19 2.060, C22 2.839
C26: H3 2.049, C4 2.550, C6 2.730
C28: H5 2.047, C9 2.646, C13 2.619
C29: H1 2.056, S2 3.389, H23 2.055, H27 2.054
C30: C8 2.727, H12 2.047, C21 2.545

Double bonds: C4=C26, C6=C8, C21=C30
Aromatic bonds: C9:C20, C9:C28, C13:C22, C13:C28, C15:C20, C15:C22

SMILES: CS/C=C/C=C/C=C\c1ccc(C)cc1

Atoms in the order of the SMILES: C29, S2, C21, C30, C8, C6, C26, C4, C9, C20, C15, C22, C24, C13, C28


atom x y z
S1 2.707 2.179 2.279
N2 -0.047 -2.313 -1.760
H3 1.205 0.332 -6.772
C4 -2.021 2.298 3.192
C5 -2.363 -3.313 1.833
O6 -2.277 -3.376 -0.753
C7 -1.264 4.854 2.820
H8 2.330 6.765 1.966
H9 -2.529 6.449 2.933
H10 -3.932 1.715 3.615
O11 -4.219 -4.130 2.832
C12 -0.136 -2.195 3.227
H13 -1.760 -3.092 -5.164
C14 -0.067 0.631 2.954
H15 2.772 -2.593 -6.891
O16 3.980 -0.303 -4.081
C17 -0.140 -2.334 -4.156
C18 1.253 5.073 2.308
H19 -0.389 -2.727 5.197
H20 1.613 -3.017 2.529
H21 3.284 0.282 -2.505
C22 1.997 -1.183 -5.600

Bonds of each atom but hydrogen, with their lengths:
S1: C14 3.248, C18 3.239
N2: O6 2.668, C17 2.398
C4: C7 2.692, H10 2.042, C14 2.579
C5: O6 2.588, O11 2.261, C12 2.855
O6: N2 2.668, C5 2.588
C7: C4 2.692, H9 2.039, C18 2.578
O11: C5 2.261
C12: C5 2.855, C14 2.840, H19 2.056, H20 2.055
C14: S1 3.248, C4 2.579, C12 2.840
O16: H21 1.819, C22 2.648
C17: N2 2.398, H13 2.053, C22 2.824
C18: S1 3.239, C7 2.578, H8 2.035
C22: H3 2.073, H15 2.063, O16 2.648, C17 2.824

Double bonds: N2=C17, C5=O11
Aromatic bonds: S1:C14, S1:C18, C4:C7, C4:C14, C7:C18

SMILES: O=C(Cc1cccs1)O/N=C/CO

Atoms in the order of the SMILES: O11, C5, C12, C14, C4, C7, C18, S1, O6, N2, C17, C22, O16


atom x y z
H1 1.344 2.664 -2.120
C2 0.223 -2.146 -0.293
O3 -1.826 -1.106 -1.569
Cl4 -0.343 -4.835 1.531
H5 1.967 -2.301 -1.345
C6 -0.790 0.295 0.532
H7 -1.944 0.354 2.219
O8 0.805 4.418 1.235
C9 0.564 2.655 -0.186

Bonds of each atom but hydrogen, with their lengths:
C2: O3 2.628, Cl4 3.298, H5 2.043, C6 2.769
O3: C2 2.628, C6 2.730
Cl4: C2 3.298
C6: C2 2.769, O3 2.730, H7 2.045, C9 2.814
O8: C9 2.277
C9: H1 2.085, C6 2.814, O8 2.277

Double bond: O8=C9

SMILES: O=C[C@H]1O[C@@H]1Cl

Atoms in the order of the SMILES: O8, C9, C6, O3, C2, Cl4


atom x y z
H1 10.596 0.590 2.444
H2 -2.169 0.768 0.904
C3 6.900 2.077 3.454
H4 -1.400 -3.091 -3.332
H5 10.145 5.908 4.908
C6 -6.886 -0.532 -0.929
H7 6.562 -0.646 0.598
C8 -1.179 -0.506 -0.359
C9 -5.196 -1.837 -2.497
C10 9.666 1.971 3.639
H11 1.845 2.052 2.828
H12 -9.510 -4.182 -6.678
H13 5.948 3.384 4.718
C14 5.567 0.660 1.827
C15 1.530 -0.620 -0.098
O16 10.704 2.133 6.142
H17 2.538 -1.897 -1.346
H18 -4.922 -4.186 -5.790
H19 -10.746 0.493 -0.205
Cl20 -13.590 -1.817 -4.122
H21 -6.193 0.482 0.703
C22 -10.380 -1.836 -3.498
H23 13.066 4.385 3.800
C24 -9.455 -0.520 -1.419
C25 -6.191 -3.156 -4.560
C26 -2.468 -1.865 -2.083
C27 11.134 4.178 4.444
C28 2.850 0.769 1.583
C29 -8.763 -3.164 -5.076

Bonds of each atom but hydrogen, with their lengths:
C3: C10 2.774, H13 2.052, C14 2.536
C6: C9 2.649, H21 2.043, C24 2.615
C8: H2 2.049, C15 2.724, C26 2.546
C9: C6 2.649, C25 2.643, C26 2.759
C10: H1 2.049, C3 2.774, O16 2.715, C27 2.770
C14: C3 2.536, H7 2.051, C28 2.730
C15: C8 2.724, H17 2.050, C28 2.549
O16: C10 2.715, C27 2.693
Cl20: C22 3.270
C22: Cl20 3.270, C24 2.629, C29 2.621
C24: C6 2.615, H19 2.041, C22 2.629
C25: C9 2.643, H18 2.046, C29 2.623
C26: H4 2.050, C8 2.546, C9 2.759
C27: H5 2.046, C10 2.770, O16 2.693, H23 2.047
C28: H11 2.051, C14 2.730, C15 2.549
C29: H12 2.040, C22 2.621, C25 2.623

Double bonds: C3=C14, C8=C26, C15=C28
Aromatic bonds: C6:C9, C6:C24, C9:C25, C22:C24, C22:C29, C25:C29

SMILES: Clc1ccc(/C=C/C=C/C=C/[C@H]2CO2)cc1

Atoms in the order of the SMILES: Cl20, C22, C24, C6, C9, C26, C8, C15, C28, C14, C3, C10, C27, O16, C25, C29


atom x y z
H1 -1.676 1.412 -1.238
C2 0.334 0.019 2.013
C3 1.091 4.067 -0.015
H4 -0.122 -2.167 -2.942
H5 5.074 7.526 3.181
H6 -1.237 -5.552 -5.927
H7 4.908 3.369 5.066
C8 -0.990 -2.404 2.246
C9 -1.910 -3.853 0.376
C10 -1.667 -3.370 -2.357
C11 -2.379 -5.421 -4.243
H12 0.635 5.403 -1.495
C13 2.171 0.668 3.801
H14 -2.874 -5.583 0.906
F15 -3.880 -1.394 -5.897
H16 -5.826 -3.236 -3.143
H17 -3.107 -7.184 -3.515
C18 -3.968 -3.131 -3.981
C19 -0.197 1.788 0.120
H20 2.593 -0.643 5.314
H21 3.446 8.294 0.607
N22 4.342 6.901 1.543
C23 3.477 2.933 3.672
H24 -1.198 -3.109 4.159
C25 2.956 4.666 1.750

Bonds of each atom but hydrogen, with their lengths:
C2: C8 2.771, C13 2.644, C19 2.645
C3: H12 2.045, C19 2.621, C25 2.637
C8: C2 2.771, C9 2.538, H24 2.049
C9: C8 2.538, C10 2.786, H14 2.050
C10: H4 2.044, C9 2.786, C11 2.876, C18 2.826
C11: H6 2.039, C10 2.876, H17 2.042, C18 2.800
C13: C2 2.644, H20 2.046, C23 2.618
F15: C18 2.588
C18: C10 2.826, C11 2.800, F15 2.588, H16 2.041
C19: H1 2.043, C2 2.645, C3 2.621
N22: H5 1.900, H21 1.902, C25 2.638
C23: H7 2.045, C13 2.618, C25 2.640
C25: C3 2.637, N22 2.638, C23 2.640

Double bond: C8=C9
Aromatic bonds: C2:C13, C2:C19, C3:C19, C3:C25, C13:C23, C23:C25

SMILES: Nc1ccc(/C=C\[C@H]2C[C@@H]2F)cc1

Atoms in the order of the SMILES: N22, C25, C23, C13, C2, C8, C9, C10, C11, C18, F15, C19, C3